# Conformers, calculated (gas phase, atoms numbered as in the SMILES, hydrogens last, machine-learned potential, ±0.4 kJ/mol)

## CP(C)/C(=N\O)OC(=O)c1ccc(C(=O)O)nc1

conformer	shape	ΔE (kJ/mol)
1	C1-P2-C4-N5 72°; C4-N5-O6-H25 176°; P2-C4-O7-C8 88°; C4-O7-C8-O9 1°; O7-C8-C10-C11 179°; hydrogen bond O16-H···N17 1.99 Å	0.0
2	C1-P2-C4-N5 -174°; C4-N5-O6-H25 -176°; P2-C4-O7-C8 -88°; C4-O7-C8-O9 0°; O7-C8-C10-C11 1°; hydrogen bond O16-H···N17 1.99 Å	0.3
3	C1-P2-C4-N5 -70°; C4-N5-O6-H25 -175°; P2-C4-O7-C8 72°; C4-O7-C8-O9 0°; O7-C8-C10-C11 180°; hydrogen bond O16-H···N17 1.99 Å	2.9

## CC(C)CC(=O)NCF

conformer	shape	ΔE (kJ/mol)
1	C1-C2-C4-C5 -64°; C2-C4-C5-O6 79°; C4-C5-N7-C8 170°; C5-N7-C8-F9 -88°	0.0
2	C1-C2-C4-C5 70°; C2-C4-C5-O6 9°; C4-C5-N7-C8 11°; C5-N7-C8-F9 77°	1.6
3	C1-C2-C4-C5 -168°; C2-C4-C5-O6 9°; C4-C5-N7-C8 -15°; C5-N7-C8-F9 -74°	1.7
4	C1-C2-C4-C5 176°; C2-C4-C5-O6 98°; C4-C5-N7-C8 -18°; C5-N7-C8-F9 -75°	3.7
5	C1-C2-C4-C5 -59°; C2-C4-C5-O6 98°; C4-C5-N7-C8 11°; C5-N7-C8-F9 85°	4.5